Deprotonation enthalpies (calculated, isolated molecules, 298.15 K, ±2 kJ/mol)

O=P(O)(O)OCC(O)C1CO1:

ion formed: atom | deprotonation enthalpy (kJ/mol)
O=P([O-])(O)OCC(O)C1CO1: O | 1343

O=P(O)(O)OCC(O)OC(F)(F)F:

O=P([O-])(O)OCC(O)OC(F)(F)F: O | 1311